Enthalpies of homolysis (computed, isolated molecules, 298.15 K, some bonds left out, from a machine-learned potential, ±1.7 kJ/mol)

**BCCc1ccccc1**

bond: radicals formed, enthalpy of homolysis (kJ/mol)
C-H: BCCc1cc[c]cc1 + [H], 472
C-H: BCCc1c[c]ccc1 + [H], 470
C-H: BCCc1[c]cccc1 + [H], 470
B-H: [BH]CCc1ccccc1 + [H], 436
C-B: [BH2] + [CH2]Cc1ccccc1, 431
C-C: BC[CH2] + [c]1ccccc1, 424
C-H: B[CH]Cc1ccccc1 + [H], 373
C-H: BC[CH]c1ccccc1 + [H], 346
C-C: B[CH2] + [CH2]c1ccccc1, 285

**BCN**

B-H: [BH]CN + [H], 437
N-H: BC[NH] + [H], 412
C-B: [BH2] + [CH2]N, 395
C-N: B[CH2] + [NH2], 315
C-H: B[CH]N + [H], 285

**BCN(C)C**

B-H: [BH]CN(C)C + [H], 437
C-B: [BH2] + [CH2]N(C)C, 392
C-H: BCN([CH2])C + [H], 386
C-N: BC[N]C + [CH3], 323
C-N: B[CH2] + C[N]C, 291
C-H: B[CH]N(C)C + [H], 281

**BCNC(C)=O**

B-H: [BH]CNC(C)=O + [H], 437
C-H: BCNC([CH2])=O + [H], 412
C-B: [BH2] + [CH2]NC(C)=O, 404
C-N: BC[NH] + C[C]=O, 401
C-C: BCN[C]=O + [CH3], 369
C-N: B[CH2] + CC([NH])=O, 361
C-H: B[CH]NC(C)=O + [H], 314

**BCOc1ccccc1**

C-H: BCOc1cc[c]cc1 + [H], 476
C-H: BCOc1c[c]ccc1 + [H], 470
C-H: BCOc1[c]cccc1 + [H], 470
B-H: [BH]COc1ccccc1 + [H], 442
C-B: [BH2] + [CH2]Oc1ccccc1, 416
C-H: B[CH]Oc1ccccc1 + [H], 331
C-O: B[CH2] + [O]c1ccccc1, 236

**BCS**

C-B: [BH2] + [CH2]S, 405
C-H: B[CH]S + [H], 322
C-S: B[CH2] + [SH], 275

**BCS(C)(=O)=O**

C-B: [BH2] + [CH2]S(C)(=O)=O, 449
B-H: [BH]CS(C)(=O)=O + [H], 439
C-H: BCS([CH2])(=O)=O + [H], 438
C-H: B[CH]S(C)(=O)=O + [H], 397
C-S: BC[S](=O)=O + [CH3], 301
C-S: B[CH2] + C[S](=O)=O, 269

**BCS(C)=O**

B-H: [BH]CS(C)=O + [H], 435
C-B: [BH2] + [CH2]S(C)=O, 435
C-H: BCS([CH2])=O + [H], 424
C-H: B[CH]S(C)=O + [H], 366
C-S: BC[S]=O + [CH3], 227
C-S: B[CH2] + C[S]=O, 193